Reaction energies, computed (isolated molecules, 298.15 K, ±1.8 kJ/mol):

reaction,type,heat of reaction (kJ/mol),Gibbs energy of reaction (kJ/mol)
CCC(C)(O)O → CC=C(C)O + O,loss of water,65,14